# Reaction energies (calculated, gas phase, 298.15 K, ±0.03 eV)

| reaction | heat of reaction (eV) | ΔG (eV) | log10 K |
| --- | --- | --- | --- |
| N#CCNC(=S)NOC(F)(F)F + methane (C) = hydrogen cyanide (C#N) + CCNC(=S)NOC(F)(F)F | 0.103 | 0.090 | -1.5 |
| N#CCNC(=S)NOC(F)(F)F + water (O) = NC(=O)CNC(=S)NOC(F)(F)F | -1.021 | -0.501 | 8.5 |
| N#CCNC(=S)NOC(F)(F)F + methane (C) = acetonitrile (CC#N) + CNC(=S)NOC(F)(F)F | -0.159 | -0.230 | 3.9 |
| N#CCNC(=S)NOC(F)(F)F + chlorine (ClCl) = N#CC(Cl)NC(=S)NOC(F)(F)F + hydrogen chloride (Cl) | -1.053 | -1.019 | 17.2 |